Conformers of CS[C@@H]1C[C@@H](CO)C[C@H]1C#N, calculated (gas phase, atoms numbered as in the SMILES, hydrogens last, from a machine-learned potential, ±0.1 kcal/mol):

conformer,shape,ΔE (kcal/mol)
1,C1-S2-C3-C4 179°; C4-C5-C6-O7 -180°; C5-C6-O7-H21 179°,0.00
2,C1-S2-C3-C4 -172°; C4-C5-C6-O7 179°; C5-C6-O7-H21 -169°,0.27
3,C1-S2-C3-C4 -180°; C4-C5-C6-O7 -62°; C5-C6-O7-H21 -179°,0.29
4,C1-S2-C3-C4 -74°; C4-C5-C6-O7 59°; C5-C6-O7-H21 179°,0.74
5,C1-S2-C3-C4 -75°; C4-C5-C6-O7 179°; C5-C6-O7-H21 -180°,0.78